Bonds broken and formed, calculated (gas phase, 298.15 K, bond dissociation enthalpies in kcal/mol, from a machine-learned potential, ±0.5 kcal/mol)

C#CCC#CC + chlorine, ClCl -> hydrogen chloride, Cl + C#CC(Cl)C#CC; broken H-C in C#CCC#CC 80.2, Cl-Cl in chlorine, ClCl 57.8; formed H-Cl in hydrogen chloride, Cl 103.0, C-Cl in C#CC(Cl)C#CC 58.6; ΔH 138.0 - 161.6 = -23.6 kcal/mol

C=C(C)N(C(=O)O)[N+](=O)[O-] + hydrogen sulfide, S -> C=C(C)N(S)C(=O)O + O=[NH+][O-]; broken N-N in C=C(C)N(C(=O)O)[N+](=O)[O-] 30.4, S-H in hydrogen sulfide, S 90.9; formed N-S in C=C(C)N(S)C(=O)O 52.5, N-H in O=[NH+][O-] 70.4; ΔH 121.3 - 122.9 = -1.6 kcal/mol